Isomers (calculated, isolated molecules, 298.15 K, ±1.5 kJ/mol):

**C6H16O2SSi**

isomer: ΔH relative to the lowest isomer listed (kJ/mol)
C[S@](=O)CO[SiH2]C(C)(C)C: 101
CSC(O)(O)C[Si](C)(C)C: 0
C[S@](=O)C[C@H](O)[Si](C)(C)C: 95

**C9H13N3O2S**

C[C@H]1C[C@@H](OC(=O)n2ccnn2)CCS1: 2
C[C@H]1C[C@H](OC(=O)n2ccnn2)CCS1: 0